**Geometry (computed, isolated molecules, Å, at the energy minimum)**

43
C15H19BrF3N5
C -1.0095 0.0401 -1.6202
C 1.1855 1.7956 0.1004
C -1.8270 1.2071 -2.1782
C -0.2976 1.5262 0.3985
F -2.9293 -1.3542 -1.8775
N 1.2155 -1.0774 -0.7435
H 5.2995 -3.8695 0.4052
C -0.5321 1.6681 1.9179
H 0.1145 2.4714 2.2780
C -0.7014 0.0724 -0.1016
H -2.8459 1.1775 -1.7952
C -1.1755 2.5243 -1.8001
F -1.0577 -2.3623 -1.5899
H -0.7176 -1.6864 2.3422
H -2.0067 -1.5659 0.4461
H -2.0986 -0.7770 2.9301
N 3.4494 -1.5878 -0.9643
C -1.2319 -0.7286 2.2734
H 1.8405 1.2204 0.7535
H -0.4143 0.5928 3.7718
H -1.7507 3.3549 -2.2100
C -1.6152 -1.2633 -2.1203
H 0.7498 0.0714 2.5701
H -1.5594 1.9921 2.0910
H 1.3865 2.8528 0.2730
Br -3.4853 0.3267 0.8359
C -1.7428 -0.5877 0.8331
C -1.1272 2.6268 -0.2880
H -0.1734 2.5875 -2.2316
H -2.1487 2.5978 0.0894
N 0.4879 -0.7892 0.2144
N 4.5319 -2.3021 -0.6661
H 1.4612 1.5609 -0.9274
C 4.4049 -3.3007 0.1991
N 2.1045 -2.8794 0.5335
C 2.3174 -1.8962 -0.3430
H 3.0748 -4.4266 1.4874
F -1.4614 -1.3581 -3.4484
C 3.1810 -3.6008 0.7963
C -0.2817 0.3942 2.7082
H -0.0342 0.0740 -2.1084
H -0.7009 3.5826 0.0263
H -1.8787 1.0956 -3.2612

Structure: C[C@]12CCC[C@@H](Br)[C@@]1(/N=N/c1nccnn1)[C@@H](C(F)(F)F)CCC2

26
C11H12ClNO
C 0.7170 -1.7959 -0.6697
N -2.1874 -1.7735 -0.1072
H -1.9548 -0.5338 2.1929
H 2.4854 -2.7549 -1.4368
C 0.2012 0.3511 -1.6152
H 0.4765 -2.6107 -0.0008
H -0.6468 3.8087 0.9495
H -0.5546 -1.5517 1.8919
C -0.1661 2.8496 1.0755
C -0.0895 0.5498 2.0645
H -1.9125 0.3179 -0.1092
C 1.3312 0.2778 -2.4219
H 1.5781 1.0752 -3.1070
O -3.3408 -1.4993 -0.3245
C -0.1126 -0.6748 -0.7273
Cl 3.5510 -0.9485 -3.3448
C 2.1437 -0.8437 -2.3425
H 0.1361 0.4263 3.1260
H 0.8561 0.4816 1.5240
H -0.4385 1.2217 -1.6707
C 1.8439 -1.8871 -1.4756
C -0.7008 1.8981 1.8395
H 0.7738 2.6898 0.5627
C -1.0131 -0.5934 1.6423
H -1.6462 2.0886 2.3385
C -1.3303 -0.5687 0.1458

Structure: C=CCC[C@H](N=O)c1ccc(Cl)cc1

20
C7H12O
H -1.3603 -0.3675 0.9626
H 0.4673 0.0705 2.3354
H -2.4120 -2.1033 -0.6467
C -0.4258 -0.2988 0.4029
H -2.0311 -0.8116 -1.7718
H 2.4182 1.2329 1.4477
C -1.6492 -1.7334 -1.3332
C -0.3814 -1.4686 -0.5598
H 1.2777 -1.2072 1.4209
H -1.3669 1.5232 -0.4349
H 1.1248 2.6062 -0.4403
O 0.6142 -2.1396 -0.7234
H 2.2424 0.4187 -0.1085
H -0.1154 0.8241 -1.4498
H 0.2830 2.4212 1.0974
C 0.6950 1.8772 0.2447
C -0.3968 1.0303 -0.4147
H -1.4684 -2.4721 -2.1075
C 1.6940 0.8359 0.7384
C 0.7905 -0.2386 1.3405

Structure: CC(=O)C1CCCC1

26
C9H13NO2Si
H 0.7980 1.7518 0.9244
C 0.1867 -1.0553 1.1380
H 2.1895 -1.3562 -3.4424
H 0.0456 -0.9950 -2.7176
C -1.3296 2.0156 2.3511
H -0.5464 1.6241 3.0040
C -0.8866 -0.3787 -0.8890
O -1.3459 4.0334 1.0628
H -2.0698 2.5265 2.9643
H -1.6822 0.1331 -1.4158
H 1.9882 -2.2133 0.9007
C 0.0992 -1.0189 -1.6402
C -0.7608 3.0159 1.3791
N 0.4729 2.7015 0.8779
C -0.8715 -0.3787 0.5058
O 2.1472 -2.3290 -1.6084
H -3.1996 1.0276 0.5713
H 0.2354 -1.0915 2.2203
H -2.7306 -0.3101 2.5334
C 1.1364 -1.6762 -0.9849
Si -2.1446 0.5539 1.4873
H 2.9800 -2.9436 -3.3269
H 0.7867 3.2571 0.1016
H 1.2072 -2.8415 -3.3859
C 2.1171 -2.3610 -3.0237
C 1.1776 -1.6912 0.4126

Structure: COc1ccc([SiH2]CC(N)=O)cc1

37
C15H20N2
C 1.6540 -3.2973 2.3377
N 0.3278 -2.9247 2.7927
H 2.1934 0.7019 -2.6781
C -1.7296 -1.7102 2.3282
H -1.9119 2.5535 -1.5799
C -2.2063 1.0785 -0.0880
H -1.0781 -3.5162 4.2390
C -0.4277 -3.9497 3.4823
C 0.4750 0.4273 -0.4754
H 0.0106 1.0247 -3.9310
C -2.3546 -0.7180 1.6341
H -0.9981 2.4374 -3.6190
C 0.7005 2.2292 -2.2612
C 0.0280 2.0722 -3.6299
N 0.3463 -1.2877 1.1729
C 0.7151 3.7112 -1.8697
C -1.4528 1.7597 -1.0072
H 2.6839 1.8662 -1.4401
C -1.6368 0.0367 0.6762
H 2.6594 2.3393 -3.1385
H -0.2926 4.1179 -1.7966
H 1.2587 4.2888 -2.6189
H -3.2485 1.3313 0.0621
H 0.5789 2.6378 -4.3830
C 2.1442 1.7493 -2.3799
H 1.6249 -3.8668 1.4030
C -0.3426 -1.9627 2.0733
H -1.0372 -4.5548 2.8023
H -3.4013 -0.5030 1.8073
C -0.0845 1.4400 -1.2206
H 1.5087 0.1380 -0.5917
H -2.2751 -2.2901 3.0549
H 0.2722 -4.6069 3.9902
H 2.2459 -2.4054 2.1654
C -0.2788 -0.2936 0.4835
H 1.2060 3.8488 -0.9061
H 2.1230 -3.9024 3.1098

Structure: CN(C)c1ccc2ccc(C(C)(C)C)cc2n1